# Electron affinities of radicals (calculated, gas phase, 298.15 K, machine-learned potential, ±2 kJ/mol)

radical,anion,electron affinity (kJ/mol)
[NH]C(=O)NS,[NH-]C(=O)NS,283
NC(=O)[N]S,NC(=O)[N-]S,203
NC(=O)N[S],NC(=O)N[S-],203
NC(=O)[N][SiH3],NC(=O)[N-][SiH3],301
[NH]C(=O)Nc1ccc(F)cc1,[NH-]C(=O)Nc1ccc(F)cc1,293
NC(=O)[N]c1ccc(F)cc1,NC(=O)[N-]c1ccc(F)cc1,253
[NH]C(=O)Nc1ccccc1,[NH-]C(=O)Nc1ccccc1,285
NC(=O)[N]c1ccccc1,NC(=O)[N-]c1ccccc1,245
[NH]C(N)=O,[NH-]C(N)=O,248
NC[N]C(=O)NC(=O)O,NC[N-]C(=O)NC(=O)O,354
NCNC(=O)[N]C(=O)O,NCNC(=O)[N-]C(=O)O,387
NCNC(=O)NC([O])=O,NCNC(=O)NC(=O)[O-],420